Computed conformers (isolated molecules, atoms numbered as in the SMILES, hydrogens last, machine-learned potential, ±0.1 kcal/mol)

**CO[C@@](N)(O)Cc1ccncc1**

conformer: shape | relative energy (kcal/mol)
1: C1-O2-C3-N4 -64°; O2-C3-N4-H16 -174°; O2-C3-O5-H18 -85°; O2-C3-C6-C7 63°; C3-C6-C7-C8 99° | 0.00
2: C1-O2-C3-N4 -60°; O2-C3-N4-H16 167°; O2-C3-O5-H18 67°; O2-C3-C6-C7 -66°; C3-C6-C7-C8 -97° | 0.44
3: C1-O2-C3-N4 -69°; O2-C3-N4-H16 -172°; O2-C3-O5-H18 -85°; O2-C3-C6-C7 -61°; C3-C6-C7-C8 96° | 0.88
4: C1-O2-C3-N4 -50°; O2-C3-N4-H16 -81°; O2-C3-O5-H18 54°; O2-C3-C6-C7 69°; C3-C6-C7-C8 104° | 0.90
5: C1-O2-C3-N4 55°; O2-C3-N4-H16 65°; O2-C3-O5-H18 45°; O2-C3-C6-C7 -61°; C3-C6-C7-C8 92° | 1.34

**CO[C@@](O)(Br)CCC#N**

1: C1-O2-C3-O4 -48°; O2-C3-O4-H13 84°; O2-C3-C6-C7 -50°; C3-C6-C7-C8 180° | 0.00
2: C1-O2-C3-O4 176°; O2-C3-O4-H13 43°; O2-C3-C6-C7 172°; C3-C6-C7-C8 -179° | 0.04
3: C1-O2-C3-O4 -175°; O2-C3-O4-H13 42°; O2-C3-C6-C7 59°; C3-C6-C7-C8 -76° | 0.07
4: C1-O2-C3-O4 -49°; O2-C3-O4-H13 80°; O2-C3-C6-C7 180°; C3-C6-C7-C8 -178° | 0.25
5: C1-O2-C3-O4 178°; O2-C3-O4-H13 46°; O2-C3-C6-C7 59°; C3-C6-C7-C8 -177° | 0.29

**CO[C@@](O)(Br)CCN**

1: C1-O2-C3-O4 -44°; O2-C3-O4-H12 -158°; O2-C3-C6-C7 -178°; C3-C6-C7-N8 -57°; C6-C7-N8-H17 -79°; hydrogen bond O4-H···N8 1.79 Å | 0.00
2: C1-O2-C3-O4 -46°; O2-C3-O4-H12 -100°; O2-C3-C6-C7 70°; C3-C6-C7-N8 67°; C6-C7-N8-H17 -166°; hydrogen bond O4-H···N8 1.81 Å | 2.56
3: C1-O2-C3-O4 180°; O2-C3-O4-H12 -160°; O2-C3-C6-C7 178°; C3-C6-C7-N8 -58°; C6-C7-N8-H17 164°; hydrogen bond O4-H···N8 1.79 Å | 3.61
4: C1-O2-C3-O4 179°; O2-C3-O4-H12 46°; O2-C3-C6-C7 65°; C3-C6-C7-N8 -68°; C6-C7-N8-H17 73° | 5.94
5: C1-O2-C3-O4 177°; O2-C3-O4-H12 44°; O2-C3-C6-C7 59°; C3-C6-C7-N8 -176°; C6-C7-N8-H17 -65° | 6.90

**CO[C@@](O)(Br)Cc1ccc(C#N)cc1**

1: C1-O2-C3-O4 -49°; O2-C3-O4-H18 89°; O2-C3-C6-C7 -176°; C3-C6-C7-C8 103° | 0.00
2: C1-O2-C3-O4 -50°; O2-C3-O4-H18 87°; O2-C3-C6-C7 -54°; C3-C6-C7-C8 80° | 0.00
3: C1-O2-C3-O4 -47°; O2-C3-O4-H18 82°; O2-C3-C6-C7 66°; C3-C6-C7-C8 87° | 0.04
4: C1-O2-C3-O4 180°; O2-C3-O4-H18 41°; O2-C3-C6-C7 53°; C3-C6-C7-C8 66° | 0.29
5: C1-O2-C3-O4 178°; O2-C3-O4-H18 45°; O2-C3-C6-C7 174°; C3-C6-C7-C8 101° | 0.40